Conformers of O=C(O)n1nnc(C(F)(F)/N=N/[C@@H]2CCN[C@H]2C(F)F)n1, computed (gas phase, atoms numbered as in the SMILES, hydrogens last, machine-learned potential, ±0.4 kJ/mol)

conformer: shape | energy above the lowest (kJ/mol)
- 1: O1-C2-O3-H22 180°; O1-C2-N4-N5 179°; N6-C7-C8-F9 161°; C7-C8-N11-N12 -6°; N11-N12-C13-C14 -120°; hydrogen bond O3-H···N5 2.03 Å | 0.0
- 2: O1-C2-O3-H22 0°; O1-C2-N4-N5 -179°; N6-C7-C8-F9 -46°; C7-C8-N11-N12 9°; N11-N12-C13-C14 -120° | 3.7
- 3: O1-C2-O3-H22 180°; O1-C2-N4-N5 1°; N6-C7-C8-F9 -71°; C7-C8-N11-N12 -97°; N11-N12-C13-C14 -111°; hydrogen bond O3-H···N21 2.04 Å | 4.4
- 4: O1-C2-O3-H22 -180°; O1-C2-N4-N5 -179°; N6-C7-C8-F9 154°; C7-C8-N11-N12 85°; N11-N12-C13-C14 -126°; hydrogen bond O3-H···N5 2.03 Å | 5.3
- 5: O1-C2-O3-H22 0°; O1-C2-N4-N5 1°; N6-C7-C8-F9 116°; C7-C8-N11-N12 -71°; N11-N12-C13-C14 -113° | 10.3